## Computed conformers (gas phase, atoms numbered as in the SMILES, hydrogens last, machine-learned potential, ±0.4 kJ/mol)

### O[C@@H]1CCCCC[C@@H]1SC[C@H]1C[C@H](OC(F)(F)F)C1

| conformer | shape | energy above the lowest (kJ/mol) |
| --- | --- | --- |
| 1 | H20-O1-C2-C3 179°; C7-C8-S9-C10 160°; C8-S9-C10-C11 -179°; S9-C10-C11-C12 72°; C12-C13-O14-C15 85° | 0.00 |
| 2 | H20-O1-C2-C3 167°; C7-C8-S9-C10 169°; C8-S9-C10-C11 -171°; S9-C10-C11-C12 67°; C12-C13-O14-C15 168° | 1.38 |
| 3 | H20-O1-C2-C3 165°; C7-C8-S9-C10 170°; C8-S9-C10-C11 -177°; S9-C10-C11-C12 -173°; C12-C13-O14-C15 168° | 1.50 |
| 4 | H20-O1-C2-C3 177°; C7-C8-S9-C10 166°; C8-S9-C10-C11 176°; S9-C10-C11-C12 -54°; C12-C13-O14-C15 87° | 2.00 |
| 5 | H20-O1-C2-C3 180°; C7-C8-S9-C10 47°; C8-S9-C10-C11 62°; S9-C10-C11-C12 70°; C12-C13-O14-C15 88° | 2.82 |

### O[C@@H]1CCCCC[C@H]1SC[C@H]1C[C@@H](OC(F)(F)F)C1

| conformer | shape | energy above the lowest (kJ/mol) |
| --- | --- | --- |
| 1 | H20-O1-C2-C3 172°; C7-C8-S9-C10 56°; C8-S9-C10-C11 170°; S9-C10-C11-C12 -174°; C12-C13-O14-C15 -170° | 0.00 |
| 2 | H20-O1-C2-C3 172°; C7-C8-S9-C10 -115°; C8-S9-C10-C11 -73°; S9-C10-C11-C12 -171°; C12-C13-O14-C15 -80° | 0.04 |
| 3 | H20-O1-C2-C3 -174°; C7-C8-S9-C10 -130°; C8-S9-C10-C11 88°; S9-C10-C11-C12 -52°; C12-C13-O14-C15 -174° | 3.02 |
| 4 | H20-O1-C2-C3 175°; C7-C8-S9-C10 59°; C8-S9-C10-C11 -128°; S9-C10-C11-C12 -50°; C12-C13-O14-C15 -176° | 4.31 |
| 5 | H20-O1-C2-C3 174°; C7-C8-S9-C10 -86°; C8-S9-C10-C11 176°; S9-C10-C11-C12 -55°; C12-C13-O14-C15 -172° | 5.08 |

### O[C@@H]1CCCCC[C@H]1SC[C@H]1C[C@H](OC(F)(F)F)C1

| conformer | shape | energy above the lowest (kJ/mol) |
| --- | --- | --- |
| 1 | H20-O1-C2-C3 175°; C7-C8-S9-C10 -84°; C8-S9-C10-C11 -81°; S9-C10-C11-C12 77°; C12-C13-O14-C15 92° | 0.00 |
| 2 | H20-O1-C2-C3 172°; C7-C8-S9-C10 57°; C8-S9-C10-C11 -178°; S9-C10-C11-C12 69°; C12-C13-O14-C15 95° | 1.06 |
| 3 | H20-O1-C2-C3 50°; C7-C8-S9-C10 -179°; C8-S9-C10-C11 69°; S9-C10-C11-C12 63°; C12-C13-O14-C15 171° | 6.00 |
| 4 | H20-O1-C2-C3 -68°; C7-C8-S9-C10 -80°; C8-S9-C10-C11 180°; S9-C10-C11-C12 66°; C12-C13-O14-C15 169° | 10.74 |

### C=C(O)/C=C\c1ccc(C)cc1

| conformer | shape | energy above the lowest (kJ/mol) |
| --- | --- | --- |
| 1 | C1-C2-O3-H15 180°; C1-C2-C4-C5 -170°; C4-C5-C6-C7 -135° | 0.00 |
| 2 | C1-C2-O3-H15 -2°; C1-C2-C4-C5 -175°; C4-C5-C6-C7 -140° | 8.32 |
| 3 | C1-C2-O3-H15 2°; C1-C2-C4-C5 36°; C4-C5-C6-C7 -140° | 9.41 |
| 4 | C1-C2-O3-H15 1°; C1-C2-C4-C5 38°; C4-C5-C6-C7 46° | 9.43 |
| 5 | C1-C2-O3-H15 -171°; C1-C2-C4-C5 51°; C4-C5-C6-C7 36° | 13.06 |

### O=C(c1cnc[nH]1)C1CNCCCNC1

| conformer | shape | energy above the lowest (kJ/mol) |
| --- | --- | --- |
| 1 | O1-C2-C3-C4 -180°; O1-C2-C8-C9 34° | 0.00 |
| 2 | O1-C2-C3-C4 178°; O1-C2-C8-C9 -30° | 4.40 |
| 3 | O1-C2-C3-C4 175°; O1-C2-C8-C9 -26°; hydrogen bond N10-H···O1 2.29 Å | 6.00 |
| 4 | O1-C2-C3-C4 180°; O1-C2-C8-C9 -114° | 6.96 |
| 5 | O1-C2-C3-C4 180°; O1-C2-C8-C9 110° | 9.43 |

### CC(=O)Nc1ccc(N(C)c2ccccc2/C=N/c2conn2)s1

| conformer | shape | energy above the lowest (kJ/mol) |
| --- | --- | --- |
| 1 | C1-C2-N4-C5 -177°; C2-N4-C5-C6 177°; C7-C8-N9-C10 118°; C8-N9-C11-C12 129°; C15-C16-C17-N18 -23° | 0.00 |
| 2 | C1-C2-N4-C5 -3°; C2-N4-C5-C6 95°; C7-C8-N9-C10 132°; C8-N9-C11-C12 119°; C15-C16-C17-N18 -17° | 1.64 |
| 3 | C1-C2-N4-C5 180°; C2-N4-C5-C6 175°; C7-C8-N9-C10 161°; C8-N9-C11-C12 -36°; C15-C16-C17-N18 -13° | 5.27 |
| 4 | C1-C2-N4-C5 -179°; C2-N4-C5-C6 176°; C7-C8-N9-C10 172°; C8-N9-C11-C12 -39°; C15-C16-C17-N18 -15° | 5.79 |
| 5 | C1-C2-N4-C5 -178°; C2-N4-C5-C6 179°; C7-C8-N9-C10 -169°; C8-N9-C11-C12 115°; C15-C16-C17-N18 -4° | 9.98 |